Deprotonation enthalpies, computed (gas phase, 298.15 K, ±2 kJ/mol)

CC(CCCN)O[N+](=O)[O-]:

| ion formed | atom | deprotonation enthalpy (kJ/mol) |
| --- | --- | --- |
| CC(CCC[NH-])O[N+](=O)[O-] | N | 1614 |

C#Cc1ccnc(C#N)c1:

| ion formed | atom | deprotonation enthalpy (kJ/mol) |
| --- | --- | --- |
| [C-]#Cc1ccnc(C#N)c1 | C | 1483 |

CC(=S)OCS:

| ion formed | atom | deprotonation enthalpy (kJ/mol) |
| --- | --- | --- |
| CC(=S)OC[S-] | S | 1430 |

COOc1cccc(CC#N)c1:

| ion formed | atom | deprotonation enthalpy (kJ/mol) |
| --- | --- | --- |
| COOc1cccc([CH-]C#N)c1 | C | 1457 |

CC1CC(C(C)(C)C)CCC1=O:

| ion formed | atom | deprotonation enthalpy (kJ/mol) |
| --- | --- | --- |
| C[C-]1CC(C(C)(C)C)CCC1=O | C | 1532 |
| CC1CC(C(C)(C)C)C[CH-]C1=O | C | 1550 |